# Electron affinities of radicals, calculated (isolated molecules, 298.15 K, from a machine-learned potential, ±0.5 kcal/mol)

radical: anion, electron affinity (kcal/mol)
CCN1CCN([O])CC1: CCN1CCN([O-])CC1, 14.7
N#C[CH]S: N#C[CH-]S, 42.6
CS(=O)(=O)[CH]C#CCS: CS(=O)(=O)[CH-]C#CCS, 56.3
[CH2]S(=O)(=O)CC#CCS: [CH2-]S(=O)(=O)CC#CCS, 57.6
N#CC[S]: N#CC[S-], 63.5
CS(=O)(=O)CC#CC[S]: CS(=O)(=O)CC#CC[S-], 64.2
[O]B(O)CBr: [O-]B(O)CBr, 78.2